Geometry (computed, gas phase, Å, at the energy minimum)

20
C5H9F3N2O
O -2.37 1.04 -0.51
F -0.96 -1.92 3.00
H -0.19 -0.99 -0.68
F -0.93 -2.69 0.99
N -0.73 1.36 -2.03
H 2.08 -0.51 -1.51
H -0.49 0.38 2.00
H 2.74 0.96 -1.26
F 0.87 -1.90 1.86
C -1.23 0.84 -0.89
H 1.69 0.05 0.78
H -1.91 -0.30 1.22
H -1.33 1.97 -2.57
C 1.15 0.55 -0.02
N 1.86 0.46 -1.31
C -0.46 -1.71 1.78
H 0.24 1.22 -2.26
C -0.83 -0.35 1.27
C -0.25 -0.05 -0.11
H 1.07 1.60 0.24
SMILES: NC[C@@H](CC(F)(F)F)C(N)=O